## Calculated reaction thermochemistry (isolated molecules, 298.15 K, from a machine-learned potential, ±3 kJ/mol)

reaction	heat of reaction (kJ/mol)
CC(=O)OC(CCCl)Cc1ccccc1 + water, O = CC(=O)OC(CCO)Cc1ccccc1 + hydrogen chloride, Cl	14
NCOB(O)c1ccccc1Br + chlorine, ClCl = NCOB(O)c1cc(Cl)ccc1Br + hydrogen chloride, Cl	-118
NCOC(=O)C(N)C(=O)O = NCOC(=O)CN + carbon dioxide, O=C=O	-30
N#Cc1ccc(C2=CC2)cc1 + hydrogen bromide, Br = N#Cc1ccc(C2(Br)CC2)cc1	-149
O=C(O)C1CCC(=O)C(C2CC2)C1 + methylamine, CN = CNC(=O)C1CCC(=O)C(C2CC2)C1 + water, O	-26
CCc1cc(N(C)C)cc(S(C)(=O)=O)c1 + chlorine, ClCl = CCc1cc(N(C)C)cc(S(=O)(=O)CCl)c1 + hydrogen chloride, Cl	-98
CC(C)c1nnsn1 + methane, C = ethane, CC + CCc1nnsn1	17
C=Cc1ccc(NC(C)=O)o1 + hydrogen chloride, Cl = CC(=O)Nc1ccc(C(C)Cl)o1	-51